## Electron affinities of radicals (computed, gas phase, 298.15 K, ±2 kJ/mol)

radical: anion, electron affinity (kJ/mol)
CC(CC[NH])C1CC1: CC(CC[NH-])C1CC1, 80
[CH2]S(=O)(=O)OC1CCCC1C#N: [CH2-]S(=O)(=O)OC1CCCC1C#N, 269
Cc1c(B([O])O)ccc2cc(NCc3csnn3)c3[nH]ncc3c12: Cc1c(B([O-])O)ccc2cc(NCc3csnn3)c3[nH]ncc3c12, 330
Cc1c(B(O)O)ccc2cc([N]Cc3csnn3)c3[nH]ncc3c12: Cc1c(B(O)O)ccc2cc([N-]Cc3csnn3)c3[nH]ncc3c12, 261
Cc1c(B(O)O)ccc2cc(NCc3csnn3)c3c(c12)C=N[N]3: Cc1c(B(O)O)ccc2cc(NCc3csnn3)c3[n-]ncc3c12, 336
[NH]C(=O)C1CCCCC1C(F)(F)F: [NH-]C(=O)C1CCCCC1C(F)(F)F, 298
NC(=O)[C]1CCCCC1C(F)(F)F: NC(=O)[C-]1CCCCC1C(F)(F)F, 175